Heats of reaction (calculated, isolated molecules, 298.15 K, ±0.6 kcal/mol)

reaction,heat of reaction (kcal/mol)
N#CC(N)CC1CC1 + methane (C) -> hydrogen cyanide (C#N) + CC(N)CC1CC1,8.0
N#CC(N)CC1CC1 + hydrogen ([H][H]) -> CCCCC(N)C#N,-35.6
N#CC(N)CC1CC1 + chlorine (ClCl) -> N#CC(N)CC1(Cl)CC1 + hydrogen chloride (Cl),-29.8
N#CC(N)CC1CC1 + water (O) -> NC(=O)C(N)CC1CC1,-19.8